A distorted molecule, calculated positions (Å) and forces (eV/Å, ±0.009). Atoms in the order of the SMILES, hydrogens last

Fc1cccc(C(F)(F)F)c1:

Energy above the relaxed shape: 0.292 eV

atom x y z Fx Fy Fz
F1 1.389 2.766 0.498 -0.843 -2.013 -0.486
C2 0.724 1.605 0.034 0.481 2.627 0.344
C3 0.162 1.711 -1.225 -0.650 -0.703 -0.647
C4 -0.552 0.583 -1.682 0.618 -0.538 0.005
C5 -0.619 -0.587 -0.906 0.467 2.030 0.827
C6 -0.068 -0.569 0.382 -0.150 -0.575 -0.354
C7 -0.188 -1.752 1.276 -0.411 -0.194 -0.034
F8 -0.309 -2.870 0.583 0.158 -0.716 -0.436
F9 -1.294 -1.675 2.024 -0.111 0.182 0.449
F10 0.854 -1.892 2.096 -0.005 0.088 0.093
C11 0.586 0.520 0.883 1.076 1.487 -0.507
H12 0.220 2.597 -1.877 0.217 -0.455 0.751
H13 -0.948 0.549 -2.697 -0.033 0.224 0.382
H14 -1.169 -1.420 -1.210 -0.577 -1.153 -0.615
H15 1.111 0.579 1.822 -0.236 -0.292 0.230